**Computed reaction enthalpies from bond strengths (isolated molecules, 298.15 K, bond dissociation enthalpies in kcal/mol, machine-learned potential, ±0.6 kcal/mol)**

C=CCC(=O)Nc1cccc(F)c1 + CCl -> CNc1cccc(F)c1 + C=CCC(=O)Cl
Broken: N-C in C=CCC(=O)Nc1cccc(F)c1 85.0, C-Cl in CCl 83.6
Formed: N-C in CNc1cccc(F)c1 73.2, C-Cl in C=CCC(=O)Cl 84.2
ΔH = 168.6 - 157.4 = 11.2 kcal/mol

C=CCC(=O)Nc1cccc(S(C)(=O)=O)c1 + N -> C=CCN + CS(=O)(=O)c1cccc(NC=O)c1
Broken: C-C in C=CCC(=O)Nc1cccc(S(C)(=O)=O)c1 74.3, N-H in N 107.2
Formed: C-N in C=CCN 71.0, C-H in CS(=O)(=O)c1cccc(NC=O)c1 94.4
ΔH = 181.5 - 165.4 = 16.1 kcal/mol

C=CCC(=O)Nc1cccc(S)c1 + [H][H] -> Sc1ccccc1 + C=CCC(N)=O
Broken: C-N in C=CCC(=O)Nc1cccc(S)c1 112.2, H-H in [H][H] 104.1
Formed: C-H in Sc1ccccc1 112.6, N-H in C=CCC(N)=O 112.4
ΔH = 216.3 - 225.0 = -8.7 kcal/mol